**Conformers, computed (isolated molecules, atoms numbered as in the SMILES, hydrogens last, ±0.004 eV)**

O=C(O)OCc1ccncc1:

conformer,shape,ΔE (eV)
1,O1-C2-O3-H12 0°; O1-C2-O4-C5 3°; C2-O4-C5-C6 82°; O4-C5-C6-C7 -102°,0.000
2,O1-C2-O3-H12 0°; O1-C2-O4-C5 0°; C2-O4-C5-C6 180°; O4-C5-C6-C7 15°,0.014
3,O1-C2-O3-H12 -180°; O1-C2-O4-C5 4°; C2-O4-C5-C6 87°; O4-C5-C6-C7 -91°,0.056
4,O1-C2-O3-H12 179°; O1-C2-O4-C5 -1°; C2-O4-C5-C6 179°; O4-C5-C6-C7 151°,0.090
5,O1-C2-O3-H12 180°; O1-C2-O4-C5 0°; C2-O4-C5-C6 180°; O4-C5-C6-C7 90°,0.091

C#CCCOC(=O)OC:

conformer,shape,ΔE (eV)
1,C2-C3-C4-O5 175°; C3-C4-O5-C6 82°; C4-O5-C6-O7 1°; O5-C6-O8-C9 -179°,0.000
2,C2-C3-C4-O5 -180°; C3-C4-O5-C6 179°; C4-O5-C6-O7 0°; O5-C6-O8-C9 180°,0.011
3,C2-C3-C4-O5 61°; C3-C4-O5-C6 79°; C4-O5-C6-O7 1°; O5-C6-O8-C9 -180°,0.023
4,C2-C3-C4-O5 -67°; C3-C4-O5-C6 177°; C4-O5-C6-O7 0°; O5-C6-O8-C9 -180°,0.038
5,C2-C3-C4-O5 -64°; C3-C4-O5-C6 111°; C4-O5-C6-O7 5°; O5-C6-O8-C9 -180°,0.055

C#CCCOC(=O)OCC(=O)OC:

conformer,shape,ΔE (eV)
1,C2-C3-C4-O5 176°; C3-C4-O5-C6 81°; C4-O5-C6-O7 -1°; O5-C6-O8-C9 -175°; C6-O8-C9-C10 72°,0.000
2,C2-C3-C4-O5 180°; C3-C4-O5-C6 -178°; C4-O5-C6-O7 1°; O5-C6-O8-C9 176°; C6-O8-C9-C10 -72°,0.007
3,C2-C3-C4-O5 61°; C3-C4-O5-C6 79°; C4-O5-C6-O7 -1°; O5-C6-O8-C9 -175°; C6-O8-C9-C10 71°,0.021
4,C2-C3-C4-O5 64°; C3-C4-O5-C6 80°; C4-O5-C6-O7 4°; O5-C6-O8-C9 175°; C6-O8-C9-C10 -71°,0.022
5,C2-C3-C4-O5 -67°; C3-C4-O5-C6 176°; C4-O5-C6-O7 -1°; O5-C6-O8-C9 -176°; C6-O8-C9-C10 73°,0.031

C#CCCOC(=O)OCC1CC1:

conformer,shape,ΔE (eV)
1,C2-C3-C4-O5 176°; C3-C4-O5-C6 81°; C4-O5-C6-O7 1°; O5-C6-O8-C9 -179°; C6-O8-C9-C10 77°,0.000
2,C2-C3-C4-O5 179°; C3-C4-O5-C6 178°; C4-O5-C6-O7 -1°; O5-C6-O8-C9 177°; C6-O8-C9-C10 -93°,0.008
3,C2-C3-C4-O5 180°; C3-C4-O5-C6 -180°; C4-O5-C6-O7 0°; O5-C6-O8-C9 -178°; C6-O8-C9-C10 77°,0.011
4,C2-C3-C4-O5 175°; C3-C4-O5-C6 81°; C4-O5-C6-O7 1°; O5-C6-O8-C9 -179°; C6-O8-C9-C10 180°,0.012
5,C2-C3-C4-O5 175°; C3-C4-O5-C6 81°; C4-O5-C6-O7 1°; O5-C6-O8-C9 180°; C6-O8-C9-C10 -179°,0.012

C#CCCOC(=O)OCC1CCC1:

conformer,shape,ΔE (eV)
1,C2-C3-C4-O5 175°; C3-C4-O5-C6 80°; C4-O5-C6-O7 1°; O5-C6-O8-C9 178°; C6-O8-C9-C10 -81°,0.000
2,C2-C3-C4-O5 -175°; C3-C4-O5-C6 -82°; C4-O5-C6-O7 -1°; O5-C6-O8-C9 179°; C6-O8-C9-C10 -179°,0.003
3,C2-C3-C4-O5 -179°; C3-C4-O5-C6 -179°; C4-O5-C6-O7 1°; O5-C6-O8-C9 -178°; C6-O8-C9-C10 82°,0.012
4,C2-C3-C4-O5 176°; C3-C4-O5-C6 80°; C4-O5-C6-O7 0°; O5-C6-O8-C9 178°; C6-O8-C9-C10 -83°,0.017
5,C2-C3-C4-O5 61°; C3-C4-O5-C6 79°; C4-O5-C6-O7 0°; O5-C6-O8-C9 -179°; C6-O8-C9-C10 180°,0.017

C#CCCOC(=O)OCCC:

conformer,shape,ΔE (eV)
1,C2-C3-C4-O5 175°; C3-C4-O5-C6 81°; C4-O5-C6-O7 1°; O5-C6-O8-C9 -178°; C6-O8-C9-C10 82°,0.000
2,C2-C3-C4-O5 -175°; C3-C4-O5-C6 -81°; C4-O5-C6-O7 0°; O5-C6-O8-C9 -179°; C6-O8-C9-C10 83°,0.002
3,C2-C3-C4-O5 -180°; C3-C4-O5-C6 -180°; C4-O5-C6-O7 0°; O5-C6-O8-C9 -180°; C6-O8-C9-C10 -179°,0.009
4,C2-C3-C4-O5 -180°; C3-C4-O5-C6 -180°; C4-O5-C6-O7 1°; O5-C6-O8-C9 -178°; C6-O8-C9-C10 83°,0.013
5,C2-C3-C4-O5 180°; C3-C4-O5-C6 180°; C4-O5-C6-O7 0°; O5-C6-O8-C9 180°; C6-O8-C9-C10 180°,0.016